## Enthalpies of isomers (computed, gas phase, 298.15 K)

### C5H9NO2S (±0.8 kJ/mol)

isomer: relative enthalpy (kJ/mol)
CS[N@@]1C[C@@H]1CC(=O)O: 0.0
CS[N@@]1C[C@H]1CC(=O)O: 6.4

### C11H16N2O4S4 (±1.3 kJ/mol)

CC(=O)C[C@@](C)(CS)c1nsc(S(C)(=O)=O)c1S/C=N\O: 0.0
CC(=O)C[C@@](C)(CS)c1nsc(S(C)(=O)=O)c1S/C=N/O: 7.7

### C11H15O3P (±1 kJ/mol)

COP(=O)(/C=C/Cc1ccccc1)OC: 0.0
COP(=O)(/C=C\Cc1ccccc1)OC: 3.9

### C4H10N2S (±1.4 kJ/mol)

CN(C)C(=N)CS: 0.0
CS/C=N/CCN: 9.5
CN(/C=C\N)CS: 40.2
CN(/C=C/S)CN: 41.0

### C6H11NO2Si (±1.9 kJ/mol)

CC(=O)N/C=C\[C@@H]([SiH3])C=O: 0.0
C=CO[C@@H]([SiH3])/C=C\C(N)=O: 82.1

### C8H11NO2 (±0.9 kJ/mol)

O=[N+]([O-])/C=C/C=C/C1CCC1: 0.0
O=[N+]([O-])/C=C/C=C\C1CCC1: 5.4
O=[N+]([O-])/C=C\C=C\C1CCC1: 8.9
O=[N+]([O-])/C=C\C=C/C1CCC1: 17.2

### C12H18ClN3O (±3 kJ/mol)

CC(C)(CC(N)=O)[C@@H]1Cc2nc[nH]c2[C@H](Cl)C1: 0.0
CC(C)[C@@]1(Cl)Cc2nn(C)cc2[C@H](C(N)=O)C1: 51.8
CC(C)O[C@@H](c1ccnnc1)[C@H]1C[C@@H](Cl)CN1: 252.6

### C7H12F2O (±1.9 kJ/mol)

O[C@H]1CC[C@H](C(F)F)CC1: 0.0
CC(C)C/C(O)=C/C(F)F: 58.2
FC(F)[C@@H]1CCCCOC1: 70.3
CC(C)(C)[C@@H]1O[C@H]1C(F)F: 122.6